# Conformers (calculated, isolated molecules, atoms numbered as in the SMILES, hydrogens last, ±0.1 kcal/mol)

## CO[C@@H](C)[C@@H](C)[C@@H]1CCS[C@H]1C(F)(F)F

conformer  shape                                                                        energy above the lowest (kcal/mol)
1          C1-O2-C3-C4 81°; O2-C3-C5-C6 -55°; C3-C5-C7-C8 -166°; S10-C11-C12-F13 -55°   0.00
2          C1-O2-C3-C4 69°; O2-C3-C5-C6 -64°; C3-C5-C7-C8 -81°; S10-C11-C12-F13 60°     0.43
3          C1-O2-C3-C4 79°; O2-C3-C5-C6 59°; C3-C5-C7-C8 -67°; S10-C11-C12-F13 180°     0.88
4          C1-O2-C3-C4 67°; O2-C3-C5-C6 159°; C3-C5-C7-C8 -174°; S10-C11-C12-F13 -176°  0.92
5          C1-O2-C3-C4 82°; O2-C3-C5-C6 62°; C3-C5-C7-C8 -63°; S10-C11-C12-F13 -173°    1.97

## CO[C@@H](C)[C@@H](C)[C@H]1CCS[C@@H]1C(F)(F)F

conformer  shape                                                                      energy above the lowest (kcal/mol)
1          C1-O2-C3-C4 68°; O2-C3-C5-C6 -68°; C3-C5-C7-C8 43°; S10-C11-C12-F13 -66°   0.00
2          C1-O2-C3-C4 69°; O2-C3-C5-C6 -68°; C3-C5-C7-C8 51°; S10-C11-C12-F13 -61°   0.46
3          C1-O2-C3-C4 72°; O2-C3-C5-C6 -52°; C3-C5-C7-C8 -67°; S10-C11-C12-F13 55°   1.39
4          C1-O2-C3-C4 66°; O2-C3-C5-C6 -72°; C3-C5-C7-C8 -82°; S10-C11-C12-F13 -66°  1.40
5          C1-O2-C3-C4 158°; O2-C3-C5-C6 163°; C3-C5-C7-C8 57°; S10-C11-C12-F13 -60°  1.85

## Clc1cc(C2CC2)ccn1

conformer  shape             energy above the lowest (kcal/mol)
1          C3-C4-C5-C6 144°  0.00
2          C3-C4-C5-C6 -35°  0.02
3          C3-C4-C5-C6 55°   1.64